A distorted molecule: calculated positions (Å), displacements from the relaxed shape (Å), forces (eV/Å, ±0.009) and work on the way back, half of force times distance (eV); atoms in the order of the SMILES, hydrogens last

**C=CO[C@@H](/C=C\OC(F)(F)F)C(C)(C)C**

30
positions, displacements, forces, work
C 3.020 -0.977 0.655 0.115 -0.032 0.041 -8.531 1.919 -0.869 0.539
C 2.817 0.101 -0.175 -0.023 0.011 0.050 -1.161 -2.630 0.756 -0.018
O 1.545 0.512 -0.775 -0.195 -0.200 -0.059 8.392 2.701 -0.517 1.073
C 0.378 0.212 -0.286 -0.091 0.002 0.016 -1.954 -3.412 3.491 -0.113
C 0.104 0.669 1.151 -0.084 -0.022 0.061 3.422 6.662 -6.507 0.415
C -0.190 -0.089 2.061 0.075 -0.032 -0.023 -3.221 -3.182 7.105 0.152
O -0.431 -1.432 1.899 0.069 -0.020 0.018 -0.172 0.298 -1.167 0.019
C -1.147 -2.006 2.835 -0.030 0.048 -0.056 2.489 -3.361 2.470 0.187
F -2.328 -1.544 3.110 -0.006 0.000 -0.037 -0.454 0.513 -0.360 -0.008
F -0.426 -2.085 4.008 -0.006 -0.090 -0.020 -0.440 1.650 0.259 0.076
F -1.173 -3.316 2.574 0.082 0.002 0.029 -1.335 0.005 -1.359 0.074
C -0.618 0.678 -1.243 -0.049 0.004 0.096 0.840 -0.333 -4.643 0.244
C -0.134 0.150 -2.690 0.030 0.028 0.015 1.347 0.068 3.419 -0.047
C -0.647 2.114 -1.346 -0.005 -0.083 0.055 -0.024 6.732 -0.588 0.295
C -1.936 0.111 -1.141 -0.006 0.009 -0.189 3.070 -2.500 10.729 1.034
H 2.008 -1.491 1.109 -0.035 -0.062 0.066 2.740 1.116 -1.156 0.121
H 3.861 -1.423 0.918 -0.020 -0.106 0.039 3.935 -1.253 0.986 -0.046
H 3.759 0.483 -0.534 0.027 -0.072 0.087 -0.678 1.088 -0.911 0.088
H 0.440 -0.888 -0.296 -0.055 -0.005 0.027 -1.308 -0.287 0.456 -0.043
H 0.328 1.784 1.405 -0.058 0.052 0.099 -0.588 -2.188 -0.543 0.067
H -0.487 0.317 3.040 -0.032 0.012 -0.043 0.515 -0.554 -0.213 0.007
H -0.763 0.441 -3.393 0.148 0.046 0.057 -3.468 1.485 -2.904 0.305
H 0.790 0.503 -3.067 -0.009 -0.016 -0.048 1.231 0.148 0.389 0.016
H -0.199 -0.894 -2.669 -0.104 0.073 0.010 0.404 -1.703 0.023 0.083
H 0.432 2.604 -1.723 0.100 -0.021 -0.089 -2.744 -1.271 1.472 0.189
H -1.380 2.543 -2.168 -0.036 0.043 0.009 1.268 -1.263 1.412 0.044
H -1.083 2.698 -0.358 -0.094 0.079 0.099 1.437 -1.482 -2.170 0.233
H -2.364 0.351 0.122 -0.087 -0.147 0.120 0.941 -0.199 -3.388 0.230
H -1.854 -0.933 -0.955 0.039 0.053 -0.079 -0.168 -1.162 -0.644 0.009
H -2.666 0.366 -1.664 0.000 0.006 0.050 -5.786 2.397 -5.029 0.119

Sum of the work: 5.344 eV. Energy above the relaxed shape: 5.552 eV